Reaction enthalpies from bond strengths, computed (gas phase, 298.15 K, bond dissociation enthalpies in kcal/mol, machine-learned potential, ±0.6 kcal/mol):

NC(C(=O)O)c1ccc([N+](=O)[O-])cc1 + hydrogen bromide, Br -> NC(Br)c1ccc([N+](=O)[O-])cc1 + formic acid, O=CO: ΔH 6.2 kcal/mol
  broken: C-C in NC(C(=O)O)c1ccc([N+](=O)[O-])cc1 69.1, Br-H in hydrogen bromide, Br 87.2
  formed: C-Br in NC(Br)c1ccc([N+](=O)[O-])cc1 51.7, C-H in formic acid, O=CO 98.4